**Geometry, computed (isolated molecules, Å, at the energy minimum)**

23
C9H12OS
H 1.443 -1.251 -0.712
C 1.347 0.645 -1.788
H -2.317 -3.355 0.049
S 1.613 3.058 -0.571
H 0.702 0.767 1.288
H 0.654 3.855 -0.087
H -2.106 -3.087 2.758
C -0.829 -1.321 2.166
O -1.102 -1.680 -0.016
H 0.045 2.346 -2.244
H -1.029 1.986 0.181
H -0.501 -0.880 3.091
C -0.515 -0.878 0.922
H 2.307 0.917 -2.226
C -0.508 1.251 -0.430
H 0.788 0.085 -2.539
C -1.795 -2.640 0.657
H 2.427 0.019 -0.003
C 0.303 0.250 0.416
C 1.482 -0.184 -0.501
C 0.508 1.859 -1.388
H -1.252 0.710 -1.019
C -1.666 -2.472 1.993
SMILES: S[C@H]1CC[C@H](c2ccco2)C1

23
C9H12OS
H -1.258 0.155 1.627
H 1.032 0.793 2.993
H 2.063 -0.908 -0.768
C 1.439 -0.231 -0.188
C -1.775 -1.265 -1.650
S 3.496 1.206 1.096
O -1.253 0.813 -1.039
C -2.593 -0.351 -2.392
C 0.058 -0.835 0.159
H 1.304 0.683 -0.769
H 2.404 -0.768 1.663
H 0.608 1.679 1.527
H -0.263 -1.130 2.294
C 0.845 0.690 1.926
C -0.983 -0.511 -0.847
C -0.271 -0.300 1.587
H -2.560 1.876 -2.243
H 0.133 -1.921 0.187
C -2.234 0.887 -1.982
C 2.042 0.134 1.164
H 2.885 2.231 0.489
H -3.341 -0.586 -3.129
H -1.776 -2.340 -1.704
SMILES: S[C@H]1CC[C@@H](c2ccco2)C1

25
C8H14NOP
H 1.687 -1.900 -1.998
H 3.924 -1.072 -2.299
C 1.302 -1.024 -1.471
C 0.247 -0.398 -2.342
H -2.858 -0.042 0.628
O -1.733 -1.926 -0.705
C 2.424 -0.060 -1.217
H -2.300 1.222 -0.509
C 3.657 -0.213 -1.696
H 4.433 0.510 -1.490
H 0.598 -0.017 -3.300
H -2.459 1.607 2.584
P -0.616 0.800 1.174
H -0.896 2.311 3.045
H 2.179 0.803 -0.610
H -0.378 -1.547 1.749
H 0.861 -1.367 -0.536
H -1.649 -0.798 2.726
N -0.990 -0.254 -2.091
C -2.014 0.329 0.045
C -1.523 2.018 2.204
H -1.735 2.910 1.615
C -1.565 -0.743 -0.908
H 0.063 -0.500 3.103
C -0.657 -0.648 2.298
SMILES: C=CC/C=N\C(=O)CP(C)C

38
C17H15N3O2S
H 2.780 -0.180 -0.036
C 2.672 3.382 -0.096
H 0.786 -1.275 -0.466
H -1.659 0.790 -1.979
C 1.245 1.292 -0.265
C -0.607 2.662 -1.859
H 4.575 3.031 0.846
H -1.316 3.191 -2.480
C -1.197 -2.788 -0.039
H 3.024 4.049 -0.884
C -2.378 -0.700 0.233
H 4.228 1.948 -0.493
N -0.057 -0.732 -0.509
C -0.155 -3.720 -0.345
C -3.496 -2.783 0.726
C -1.203 -1.371 -0.118
O -4.558 -4.734 1.203
H 4.000 0.810 1.764
H 0.831 -3.464 -0.712
C 3.784 2.454 0.368
C -0.811 1.320 -1.570
C 0.521 3.309 -1.380
H 2.704 1.933 2.144
C -2.336 -3.485 0.387
H 2.372 4.022 0.739
N -4.662 -3.508 1.155
H -4.407 -0.878 0.928
H -2.410 0.377 0.207
S -2.002 -5.167 0.371
C 3.212 1.419 1.323
H 0.693 4.350 -1.624
C 1.457 2.635 -0.594
C -3.506 -1.403 0.649
N -0.442 -4.983 -0.172
C 0.106 0.644 -0.772
O -5.675 -2.885 1.444
C 2.219 0.522 0.595
H 1.665 -0.085 1.313
SMILES: O=[N+]([O-])c1ccc(Nc2cccc3c2CCCC3)c2cnsc12

32
C8H19BN2O2
H 1.455 -3.036 0.463
H 2.244 1.282 -0.624
C 1.706 0.579 -1.266
C -2.605 -0.114 0.032
O 0.277 2.873 -2.220
H 3.319 -1.583 0.547
C 2.373 -0.779 -1.075
H -0.757 -1.961 1.010
H -3.547 0.347 0.327
H -1.776 -0.861 2.493
O -1.116 2.827 -0.330
H -0.234 -1.843 -0.649
C -0.176 0.041 0.393
H -1.428 2.151 0.316
H -0.963 0.681 2.826
C -1.752 0.208 2.244
C -0.017 -1.490 0.361
H -0.075 3.766 -2.253
H -2.700 -1.198 0.163
N 2.435 -1.143 0.338
H -2.708 0.641 2.537
H -0.314 0.094 -1.747
H 1.876 -1.548 -1.682
C 1.352 -1.996 0.806
H -2.442 0.097 -1.023
B -0.250 2.192 -1.155
N -1.529 0.460 0.829
H 1.859 0.911 -2.293
H 1.395 -2.010 1.897
H 3.396 -0.703 -1.446
H 0.504 0.446 1.148
C 0.199 0.672 -0.965
SMILES: CN(C)[C@H]1CCNCC[C@@H]1B(O)O

32
C8H16BrN3O3S
H -0.055 -0.593 2.400
C 1.071 0.197 -0.588
O -1.949 0.956 4.681
C 2.017 -0.978 -0.475
Br -2.766 0.895 -1.948
C -0.897 1.214 0.294
H 0.954 1.292 1.197
O -0.228 1.930 3.168
H 1.598 1.016 -1.093
H 0.680 -2.495 -2.439
H -0.610 -1.048 -1.012
S -1.217 0.938 3.458
C -2.421 1.003 2.114
C 2.426 -1.364 -1.902
H 3.044 -2.262 -1.888
N 0.337 -0.426 -2.811
H -0.460 -0.597 -3.413
N 0.409 0.652 0.637
C -0.980 1.036 -1.232
O -1.939 0.477 0.916
H -0.983 2.260 0.591
H 1.540 -1.801 -3.819
C 1.214 -1.603 -2.799
H -1.089 -1.275 3.570
H 3.026 -0.560 -2.333
C -0.113 -0.175 -1.464
H -3.274 0.402 2.420
H -2.710 2.055 2.035
H 2.894 -0.732 0.124
H 1.501 -1.808 0.014
H -0.538 1.900 -1.725
N -0.483 -0.505 3.321
SMILES: NS(=O)(=O)CO[C@H]1N[C@H]2CCCN[C@@H]2[C@H]1Br